Enthalpies of isomers of C9H6FNO (calculated, isolated molecules, 298.15 K, machine-learned potential, ±0.9 kJ/mol)

isomer	enthalpy above the lowest of these (kJ/mol)
N#C[C@@H]1O[C@H]1c1ccc(F)cc1	0.0
N#C[C@@H]1O[C@@H]1c1ccc(F)cc1	0.4